**Heats of reaction, computed (gas phase, 298.15 K, from a machine-learned potential, ±0.5 kcal/mol)**

{"reaction": "COCOC + chlorine, ClCl ⇌ COC(Cl)OC + hydrogen chloride, Cl", "reaction_enthalpy_kcal_per_mol": -33.8}
{"reaction": "COCOC + chlorine, ClCl ⇌ COCOCCl + hydrogen chloride, Cl", "reaction_enthalpy_kcal_per_mol": -31.8}